Conformers, calculated (isolated molecules, atoms numbered as in the SMILES, hydrogens last, machine-learned potential, ±0.1 kcal/mol)

Clc1cc(Oc2ccccc2)no1:

conformer: shape, energy above the lowest (kcal/mol)
1: C3-C4-O5-C6 -177°; C4-O5-C6-C7 -125°, 0.00
2: C3-C4-O5-C6 -36°; C4-O5-C6-C7 133°, 0.68
3: C3-C4-O5-C6 0°; C4-O5-C6-C7 -90°, 1.03

19
Clc1cc(Oc2ccccc2)no1 conformer 1, 0.00 kcal/mol
Cl 2.4169 -4.8352 1.0343
C 1.6111 -3.3901 0.6914
C 0.4669 -3.1409 0.0184
C 0.3755 -1.7266 0.1157
O -0.6438 -1.0349 -0.4081
C -0.6171 0.3580 -0.3154
C -1.7092 0.9648 0.2794
C -1.7678 2.3538 0.3216
C -0.7404 3.1133 -0.2249
C 0.3467 2.4818 -0.8214
C 0.4150 1.0955 -0.8753
N 1.3667 -1.1847 0.7766
O 2.1759 -2.2713 1.1536
H -0.2028 -3.8295 -0.4584
H -2.4947 0.3520 0.6962
H -2.6157 2.8383 0.7835
H -0.7852 4.1919 -0.1882
H 1.1463 3.0694 -1.2489
H 1.2557 0.5945 -1.3301

19
Clc1cc(Oc2ccccc2)no1 conformer 2, 0.68 kcal/mol
Cl -3.9228 -2.5785 -1.4304
C -3.1420 -1.1634 -0.9369
C -1.8351 -0.8190 -0.9260
C -1.8910 0.5041 -0.4057
O -0.8808 1.3776 -0.2496
C 0.3470 0.8418 0.1100
C 1.4586 1.2774 -0.5933
C 2.7137 0.8042 -0.2285
C 2.8474 -0.0950 0.8239
C 1.7201 -0.5177 1.5200
C 0.4597 -0.0466 1.1705
N -3.1044 0.9011 -0.1238
O -3.9222 -0.1819 -0.4776
H -0.9850 -1.3943 -1.2368
H 1.3290 1.9743 -1.4081
H 3.5866 1.1375 -0.7709
H 3.8246 -0.4605 1.1030
H 1.8189 -1.2075 2.3457
H -0.4223 -0.3537 1.7145

19
Clc1cc(Oc2ccccc2)no1 conformer 3, 1.03 kcal/mol
Cl 1.0593 -1.6325 4.3815
C 0.7008 -0.3725 3.3131
C 0.4360 -0.3733 1.9862
C 0.2270 1.0119 1.7357
O -0.0746 1.6169 0.5749
C -0.1945 0.7744 -0.5257
C 0.9255 0.5103 -1.2980
C 0.7913 -0.3026 -2.4188
C -0.4491 -0.8362 -2.7529
C -1.5621 -0.5546 -1.9675
C -1.4398 0.2567 -0.8443
N 0.3542 1.7588 2.8026
O 0.6632 0.8547 3.8313
H 0.3969 -1.2054 1.3104
H 1.8769 0.9412 -1.0214
H 1.6558 -0.5144 -3.0314
H -0.5490 -1.4654 -3.6253
H -2.5277 -0.9630 -2.2287
H -2.2902 0.4951 -0.2219

COc1ccc(N[C@H](Cl)C(=O)O)cc1:

1: C1-O2-C3-C4 1°; C5-C6-N7-C8 -8°; C6-N7-C8-Cl9 -67°; N7-C8-C10-O11 26°; C8-C10-O12-H22 -177°, 0.00
2: C1-O2-C3-C4 179°; C5-C6-N7-C8 -7°; C6-N7-C8-Cl9 -67°; N7-C8-C10-O11 25°; C8-C10-O12-H22 -177°, 0.23
3: C1-O2-C3-C4 -180°; C5-C6-N7-C8 176°; C6-N7-C8-Cl9 -69°; N7-C8-C10-O11 -139°; C8-C10-O12-H22 178°, 1.39
4: C1-O2-C3-C4 178°; C5-C6-N7-C8 -9°; C6-N7-C8-Cl9 -68°; N7-C8-C10-O11 -139°; C8-C10-O12-H22 179°, 1.67

C[C@H](c1cc2[nH]ncc2c2c1CCCC2)[C@H]1C[C@H]2SCC[C@H]2O1:

1: C1-C2-C3-C4 -37°; C1-C2-C16-C17 61°, 0.00
2: C1-C2-C3-C4 -78°; C1-C2-C16-C17 -177°, 0.22
3: C1-C2-C3-C4 -50°; C1-C2-C16-C17 -68°, 1.35
4: C1-C2-C3-C4 -62°; C1-C2-C16-C17 -177°, 2.58
5: C1-C2-C3-C4 123°; C1-C2-C16-C17 -177°, 2.61